Proton affinities of O=C(O)C=CCC(=O)O (computed, gas phase, 298.15 K, from a machine-learned potential, ±0.02 eV)

| ion formed | atom | proton affinity (eV) |
| --- | --- | --- |
| O=C(O)C=CCC(O)=[OH+] | O | 9.013 |
| O=C(O)CC=CC(O)=[OH+] | O | 8.560 |